**Conformers (computed, isolated molecules, atoms numbered as in the SMILES, hydrogens last, from a machine-learned potential, ±0.004 eV)**

Cc1ccccc1[P@@](C)C[N+](=O)[O-]:

| conformer | shape | energy above the lowest (eV) |
| --- | --- | --- |
| 1 | C6-C7-P8-C9 7°; C7-P8-C10-N11 -39°; P8-C10-N11-O12 97° | 0.000 |
| 2 | C6-C7-P8-C9 -1°; C7-P8-C10-N11 166°; P8-C10-N11-O12 76° | 0.089 |
| 3 | C6-C7-P8-C9 -11°; C7-P8-C10-N11 75°; P8-C10-N11-O12 78° | 0.125 |
| 4 | C6-C7-P8-C9 -29°; C7-P8-C10-N11 62°; P8-C10-N11-O12 63° | 0.152 |
| 5 | C6-C7-P8-C9 157°; C7-P8-C10-N11 -56°; P8-C10-N11-O12 92° | 0.153 |

Cc1ccccc1S(=O)(=O)N[C@@H]1C[C@H](F)[C@H](B(O)O)C1:

| conformer | shape | energy above the lowest (eV) |
| --- | --- | --- |
| 1 | C6-C7-S8-O9 28°; C7-S8-N11-C12 -76°; S8-N11-C12-C13 -161°; C14-C16-B17-O18 -108°; C16-B17-O18-H34 1° | 0.000 |
| 2 | C6-C7-S8-O9 -2°; C7-S8-N11-C12 -83°; S8-N11-C12-C13 -77°; C14-C16-B17-O18 154°; C16-B17-O18-H34 -3° | 0.086 |
| 3 | C6-C7-S8-O9 108°; C7-S8-N11-C12 -93°; S8-N11-C12-C13 -77°; C14-C16-B17-O18 61°; C16-B17-O18-H34 -178° | 0.204 |
| 4 | C6-C7-S8-O9 102°; C7-S8-N11-C12 -106°; S8-N11-C12-C13 -177°; C14-C16-B17-O18 81°; C16-B17-O18-H34 3° | 0.205 |

Cc1ccccc1S(=O)(=O)Nc1ccccc1:

| conformer | shape | energy above the lowest (eV) |
| --- | --- | --- |
| 1 | C6-C7-S8-O9 4°; C7-S8-N11-C12 -49°; S8-N11-C12-C13 144° | 0.000 |
| 2 | C6-C7-S8-O9 133°; C7-S8-N11-C12 48°; S8-N11-C12-C13 46° | 0.000 |
| 3 | C6-C7-S8-O9 139°; C7-S8-N11-C12 51°; S8-N11-C12-C13 57° | 0.002 |
| 4 | C6-C7-S8-O9 -10°; C7-S8-N11-C12 -52°; S8-N11-C12-C13 -65° | 0.004 |
| 5 | C6-C7-S8-O9 -22°; C7-S8-N11-C12 64°; S8-N11-C12-C13 -102° | 0.019 |

Cc1ccccc1S(=O)(=O)Nc1ccncn1:

| conformer | shape | energy above the lowest (eV) |
| --- | --- | --- |
| 1 | C6-C7-S8-O9 -8°; C7-S8-N11-C12 52°; S8-N11-C12-C13 34° | 0.000 |
| 2 | C6-C7-S8-O9 126°; C7-S8-N11-C12 53°; S8-N11-C12-C13 29° | 0.000 |
| 3 | C6-C7-S8-O9 124°; C7-S8-N11-C12 70°; S8-N11-C12-C13 16° | 0.081 |

Cc1ccccc1SC(C)(C)c1cnoc1:

| conformer | shape | energy above the lowest (eV) |
| --- | --- | --- |
| 1 | C6-C7-S8-C9 -80°; C7-S8-C9-C10 -179°; S8-C9-C12-C13 63° | 0.000 |
| 2 | C6-C7-S8-C9 89°; C7-S8-C9-C10 180°; S8-C9-C12-C13 81° | 0.002 |
| 3 | C6-C7-S8-C9 83°; C7-S8-C9-C10 -176°; S8-C9-C12-C13 91° | 0.053 |
| 4 | C6-C7-S8-C9 84°; C7-S8-C9-C10 -60°; S8-C9-C12-C13 64° | 0.080 |

Cc1cccn1C(=O)Oc1cnccn1:

| conformer | shape | energy above the lowest (eV) |
| --- | --- | --- |
| 1 | C5-N6-C7-O8 179°; N6-C7-O9-C10 180°; C7-O9-C10-C11 57° | 0.000 |
| 2 | C5-N6-C7-O8 -179°; N6-C7-O9-C10 -178°; C7-O9-C10-C11 -65° | 0.000 |
| 3 | C5-N6-C7-O8 -176°; N6-C7-O9-C10 -171°; C7-O9-C10-C11 -108° | 0.002 |
| 4 | C5-N6-C7-O8 0°; N6-C7-O9-C10 178°; C7-O9-C10-C11 56° | 0.033 |
| 5 | C5-N6-C7-O8 0°; N6-C7-O9-C10 179°; C7-O9-C10-C11 73° | 0.037 |